**Calculated reaction enthalpies from bond strengths (isolated molecules, 298.15 K, bond dissociation enthalpies in kJ/mol, machine-learned potential, ±2 kJ/mol)**

CC(CCC(C)(C)C)N(C)C + ammonia (N) -> CC(C)(C)N + CCC(C)N(C)C; broken C-C in CC(CCC(C)(C)C)N(C)C 358.1, N-H in ammonia (N) 448.6; formed C-N in CC(C)(C)N 359.0, C-H in CCC(C)N(C)C 423.0; ΔH 806.7 - 782.0 = 24.7 kJ/mol

CC(CCC(F)(F)F)C(F)(F)F + chloromethane (CCl) -> methane (C) + CC(CC(Cl)C(F)(F)F)C(F)(F)F; broken H-C in CC(CCC(F)(F)F)C(F)(F)F 425.6, C-Cl in chloromethane (CCl) 349.7; formed H-C in methane (C) 438.0, C-Cl in CC(CC(Cl)C(F)(F)F)C(F)(F)F 343.3; ΔH 775.3 - 781.3 = -6.0 kJ/mol

CC(CCC(F)(F)F)N(C)C + hydrogen ([H][H]) -> CCC(C)N(C)C + fluoroform (FC(F)F); broken C-C in CC(CCC(F)(F)F)N(C)C 428.7, H-H in hydrogen ([H][H]) 435.4; formed C-H in CCC(C)N(C)C 423.0, C-H in fluoroform (FC(F)F) 446.1; ΔH 864.1 - 869.1 = -5.0 kJ/mol